Computed electron affinities of radicals (gas phase, 298.15 K, from a machine-learned potential, ±0.5 kcal/mol):

radical: anion; electron affinity (kcal/mol)
CC(C)(C)CC(C)(C)C[NH]: CC(C)(C)CC(C)(C)C[NH-]; 22.5
CC(C)(C)CC(C)(C)[O]: CC(C)(C)CC(C)(C)[O-]; 48.5
CC(C)(C)CC(C)(C)C[O]: CC(C)(C)CC(C)(C)C[O-]; 49.5
[CH2]S(=O)(=O)C(C)(C)CC(C)(C)C: [CH2-]S(=O)(=O)C(C)(C)CC(C)(C)C; 53.4
CC(C)(C)CC(C)(C)C([NH])=O: CC(C)(C)CC(C)(C)C([NH-])=O; 68.4